Reaction thermochemistry, calculated (isolated molecules, 298.15 K, ±3 kJ/mol):

reaction	heat of reaction (kJ/mol)	Gibbs energy of reaction (kJ/mol)
COC(C)(S)OC + chlorine, ClCl = COC(C)(S)OCCl + hydrogen chloride, Cl	-127.1	-124.9
COC(C)(S)OC + chlorine, ClCl = COC(S)(CCl)OC + hydrogen chloride, Cl	-108.4	-107.0
COC(C)(S)OC + methane, C = ethane, CC + COC(S)OC	29.1	23.2
COC(CC(C)=O)OC + hydroxylamine, NO = COC(CC(C)=NO)OC + water, O	-45.1	-37.5
COC(CC(C)=O)OC + methanol, CO = COC(CC(C)(O)OC)OC	-47.5	11.9
COC(CC(C)=O)OC + hydrogen, [H][H] = COC(CC(C)O)OC	-66.0	-26.0
COC(CC(C)=O)OC + methylamine, CN = CN=C(C)CC(OC)OC + water, O	-2.6	3.3
COC(CC(C)=O)OC + methane, C = acetaldehyde, CC=O + CCC(OC)OC	37.3	29.7
COC(CC(C)=O)OC + water, O = COC(CC(C)(O)O)OC	-32.1	21.3
COC(CC(C)=O)OC + chlorine, ClCl = COC(CC(C)=O)OCCl + hydrogen chloride, Cl	-131.3	-128.3
COC(CC(C)=O)OC + methane, C = acetone, CC(C)=O + COC(C)OC	7.8	-1.9
COC(CC1CC1)OC + chlorine, ClCl = COC(OC)C(Cl)C1CC1 + hydrogen chloride, Cl	-121.2	-117.5
COC(CC1CC1)OC + methane, C = methylcyclopropane, CC1CC1 + COC(C)OC	12.1	3.4
COC(CC1CC1)OC + hydrogen, [H][H] = CCCCC(OC)OC	-151.1	-119.4
COC(CC1CC1)OC + methane, C = ethylcyclopropane, CCC1CC1 + COCOC	29.1	20.8
COC(CC1CC1)OC + chlorine, ClCl = COC(CC1CC1Cl)OC + hydrogen chloride, Cl	-118.5	-115.3
COC(CC1CC1)OC + hydrogen, [H][H] = COC(CC(C)C)OC	-156.6	-122.5
COC(CC=O)OC + chlorine, ClCl = COC(CC=O)OCCl + hydrogen chloride, Cl	-134.7	-130.3
COC(CC=O)OC + methane, C = acetaldehyde, CC=O + COC(C)OC	4.9	-3.8
COC(CC=O)OC + hydrogen peroxide, OO = COC(CC(=O)O)OC + water, O	-371.9	-366.5
COC(CC=O)OC + water, O = COC(CC(O)O)OC	-42.0	8.4
COC(CC=O)OC + methylamine, CN = CN=CCC(OC)OC + water, O	-22.3	-17.8
COC(CC=O)OC + chlorine, ClCl = COC(Cl)(CC=O)OC + hydrogen chloride, Cl	-143.8	-139.9
COC(CC=O)OC + hydrogen cyanide, C#N = COC(CC(O)C#N)OC	-68.1	-18.9
COC(CC=O)OC + methanol, CO = COC(O)CC(OC)OC	-62.1	-5.8